## Bond strengths, computed (gas phase, 298.15 K, some bonds left out, from a machine-learned potential, ±0.5 kcal/mol)

### C#CC1CC(OC)CS1

bond	radicals formed	bond dissociation enthalpy (kcal/mol)
C-C	[C]#C + COC1C[CH]SC1	115.3
C-O	C#CC1C[CH]CS1 + C[O]	85.3
C-O	C#CC1CC([O])CS1 + [CH3]	85.1
C-H	[C]#CC1CC(OC)CS1 + [H]	133.1
C-H	C#C[C]1CC(OC)CS1 + [H]	81.0
C-H	C#CC1[CH]C(OC)CS1 + [H]	101.5
C-H	C#CC1C[C](OC)CS1 + [H]	96.2
C-H	C#CC1CC(O[CH2])CS1 + [H]	95.8
C-H	C#CC1CC(OC)[CH]S1 + [H]	90.3

### C#CC1CC(OCc2nnc[nH]2)C1Cl

bond	radicals formed	bond dissociation enthalpy (kcal/mol)
C-C	[C]#C + ClC1[CH]CC1OCc1nnc[nH]1	125.8
C-O	C#CC1C[CH]C1Cl + [O]Cc1nnc[nH]1	90.0
C-O	C#CC1CC([O])C1Cl + [CH2]c1nnc[nH]1	75.5
C-C	C#CC1CC(O[CH2])C1Cl + [c]1nnc[nH]1	110.8
C-Cl	C#CC1[CH]C(OCc2nnc[nH]2)C1 + [Cl]	88.9
C-H	[C]#CC1CC(OCc2nnc[nH]2)C1Cl + [H]	133.6
C-H	C#C[C]1CC(OCc2nnc[nH]2)C1Cl + [H]	90.1
C-H	C#CC1[CH]C(OCc2nnc[nH]2)C1Cl + [H]	104.9
C-H	C#CC1C[C](OCc2nnc[nH]2)C1Cl + [H]	96.8
C-H	C#CC1CC(O[CH]c2nnc[nH]2)C1Cl + [H]	87.2
C-H	C#CC1CC(OCc2nn[c][nH]2)C1Cl + [H]	118.8
N-H	C#CC1CC(OCC2=NN=C[N]2)C1Cl + [H]	105.3
C-H	C#CC1CC(OCc2nnc[nH]2)[C]1Cl + [H]	100.2

### C#CC1CC1(N)OCC

bond	radicals formed	bond dissociation enthalpy (kcal/mol)
C-C	[C]#C + CCOC1(N)[CH]C1	135.5
C-N	C#CC1C[C]1OCC + [NH2]	95.1
C-O	C#CC1C[C]1N + CC[O]	91.1
C-C	C#CC1CC1(N)O[CH2] + [CH3]	88.3
C-H	[C]#CC1CC1(N)OCC + [H]	130.1
C-H	C#C[C]1CC1(N)OCC + [H]	100.4
C-H	C#CC1[CH]C1(N)OCC + [H]	110.5
N-H	C#CC1CC1([NH])OCC + [H]	96.8
C-H	C#CC1CC1(N)O[CH]C + [H]	95.4
C-H	C#CC1CC1(N)OC[CH2] + [H]	102.8

### C#CC1CC1(NO)B(O)O

bond	radicals formed	bond dissociation enthalpy (kcal/mol)
C-C	[C]#C + ONC1(B(O)O)[CH]C1	134.5
C-N	C#CC1C[C]1B(O)O + [NH]O	75.1
N-O	C#CC1CC1([NH])B(O)O + [OH]	56.8
C-B	C#CC1C[C]1NO + O[B]O	109.7
B-O	C#CC1CC1([B]O)NO + [OH]	150.7
C-H	[C]#CC1CC1(NO)B(O)O + [H]	130.9
C-H	C#C[C]1CC1(NO)B(O)O + [H]	99.5
C-H	C#CC1[CH]C1(NO)B(O)O + [H]	109.3
N-H	C#CC1CC1([N]O)B(O)O + [H]	80.7
O-H	C#CC1CC1(N[O])B(O)O + [H]	71.8
O-H	C#CC1CC1(NO)B([O])O + [H]	117.4